# Bonds broken and formed, calculated (gas phase, 298.15 K, bond dissociation enthalpies in kJ/mol, machine-learned potential, ±1.8 kJ/mol)

OCC=CCF + F → OCF + C=CCF
Broken: C-C in OCC=CCF 411, F-H in F 570
Formed: C-F in OCF 488, C-H in C=CCF 467
ΔH = 981 - 955 = 26 kJ/mol